## Bond strengths (calculated, isolated molecules, 298.15 K, from a machine-learned potential, ±0.5 kcal/mol)

### CC(C)C1CCCC(C(F)(F)F)C1

bond: radicals formed; bond dissociation enthalpy (kcal/mol)
C-C: C[CH]C + FC(F)(F)C1C[CH]CCC1; 85.7
C-C: [CH3] + C[CH]C1CCCC(C(F)(F)F)C1; 87.1
C-H: C[C](C)C1CCCC(C(F)(F)F)C1 + [H]; 96.4
C-H: CC(C)[C]1CCCC(C(F)(F)F)C1 + [H]; 97.0
C-H: CC(C)C1C[CH]CC(C(F)(F)F)C1 + [H]; 99.0
C-H: CC(C)C1[CH]CCC(C(F)(F)F)C1 + [H]; 99.0
C-H: CC(C)C1CCC[C](C(F)(F)F)C1 + [H]; 99.4
C-H: CC(C)C1[CH]C(C(F)(F)F)CCC1 + [H]; 99.6
C-H: CC(C)C1CC[CH]C(C(F)(F)F)C1 + [H]; 100.0
C-C: CC(C)C1C[CH]CCC1 + F[C](F)F; 101.1
C-H: [CH2]C(C)C1CCCC(C(F)(F)F)C1 + [H]; 101.2
C-F: CC(C)C1CCCC([C](F)F)C1 + [F]; 128.0

### [O-][N+]#CCCl

C-Cl: [CH2]C#[N+][O-] + [Cl]; 65.6
C-H: [O-][N+]#C[CH]Cl + [H]; 85.1
C-C: [C]#[N+][O-] + [CH2]Cl; 89.4

### COC(=O)OCC1CO1

C-O: COC([O])=O + [CH2]C1CO1; 86.3
C-O: [CH3] + [O]C(=O)OCC1CO1; 88.3
C-C: [CH2]OC(=O)OC + [CH]1CO1; 95.2
C-H: COC(=O)O[CH]C1CO1 + [H]; 96.4
C-H: [CH2]OC(=O)OCC1CO1 + [H]; 100.0
C-O: CO[C]=O + [O]CC1CO1; 102.6
C-O: C[O] + O=[C]OCC1CO1; 102.8
C-H: COC(=O)OC[C]1CO1 + [H]; 103.4
C-H: COC(=O)OCC1[CH]O1 + [H]; 103.6

### COP(=O)(CC(=O)OCN(C)C)OC

C-N: C[N]COC(=O)CP(=O)(OC)OC + [CH3]; 83.3
C-N: [CH2]OC(=O)CP(=O)(OC)OC + C[N]C; 85.1
C-O: COP(=O)(CC([O])=O)OC + [CH2]N(C)C; 87.7
C-P: CO[P](=O)OC + [CH2]C(=O)OCN(C)C; 88.3
C-O: [CH3] + COP([O])(=O)CC(=O)OCN(C)C; 91.3
C-C: [CH2]P(=O)(OC)OC + CN(C)CO[C]=O; 92.0
C-H: [CH2]N(C)COC(=O)CP(=O)(OC)OC + [H]; 95.1
C-H: COP(=O)(CC(=O)O[CH]N(C)C)OC + [H]; 98.0
C-H: COP(=O)([CH]C(=O)OCN(C)C)OC + [H]; 99.4
C-H: [CH2]OP(=O)(CC(=O)OCN(C)C)OC + [H]; 99.9
C-O: COP(=O)(C[C]=O)OC + CN(C)C[O]; 102.1
O-P: C[O] + CO[P](=O)CC(=O)OCN(C)C; 110.4

### CC(=O)Oc1cc2cccc(N)c2[nH]1

C-O: C[C]=O + Nc1cccc2cc([O])[nH]c12; 58.8
N-H: CC(=O)OC1=Cc2cccc(N)c2[N]1 + [H]; 84.0
N-H: CC(=O)Oc1cc2cccc([NH])c2[nH]1 + [H]; 85.4
C-C: [CH3] + Nc1cccc2cc(O[C]=O)[nH]c12; 95.5
C-H: [CH2]C(=O)Oc1cc2cccc(N)c2[nH]1 + [H]; 98.0
C-N: CC(=O)Oc1cc2ccc[c]c2[nH]1 + [NH2]; 104.0
C-O: CC([O])=O + Nc1cccc2c[c][nH]c12; 106.3
C-H: CC(=O)Oc1cc2c[c]cc(N)c2[nH]1 + [H]; 112.7
C-H: CC(=O)Oc1cc2cc[c]c(N)c2[nH]1 + [H]; 113.6
C-H: CC(=O)Oc1cc2[c]ccc(N)c2[nH]1 + [H]; 114.0
C-H: CC(=O)Oc1[c]c2cccc(N)c2[nH]1 + [H]; 120.9

### Cc1ncc(CN)cn1

C-N: [CH2]c1cnc(C)nc1 + [NH2]; 73.6
C-H: Cc1ncc([CH]N)cn1 + [H]; 80.5
C-H: [CH2]c1ncc(CN)cn1 + [H]; 92.2
C-C: Cc1nc[c]cn1 + [CH2]N; 97.1
N-H: Cc1ncc(C[NH])cn1 + [H]; 100.5
C-C: [CH3] + NCc1cn[c]nc1; 102.6
C-H: Cc1n[c]c(CN)cn1 + [H]; 105.5

### SCCCC1CC1

C-S: [SH] + [CH2]CCC1CC1; 74.8
C-C: [CH2]S + [CH2]CC1CC1; 83.4
C-C: [CH2]CS + [CH2]C1CC1; 85.7
S-H: [S]CCCC1CC1 + [H]; 86.7
C-H: S[CH]CCC1CC1 + [H]; 93.8
C-H: SCC[CH]C1CC1 + [H]; 96.9
C-H: SC[CH]CC1CC1 + [H]; 97.8
C-C: [CH2]CCS + [CH]1CC1; 98.3
C-H: SCCC[C]1CC1 + [H]; 106.0
C-H: SCCCC1[CH]C1 + [H]; 109.0

### C=CC=C(CC=C)C(=O)c1ccc(N)cc1

C-H: C=C[CH]C(=CC=C)C(=O)c1ccc(N)cc1 + [H]; 76.1
C-C: [CH2]C(=CC=C)C(=O)c1ccc(N)cc1 + [CH]=C; 83.2
C-C: C=CC=[C]C(=O)c1ccc(N)cc1 + [CH2]C=C; 84.0
N-H: C=CC=C(CC=C)C(=O)c1ccc([NH])cc1 + [H]; 91.8
C-C: C=CC=[C]CC=C + Nc1ccc([C]=O)cc1; 93.2
C-H: C=[C]C=C(CC=C)C(=O)c1ccc(N)cc1 + [H]; 96.7
C-C: C=CC=C([C]=O)CC=C + Nc1cc[c]cc1; 98.5
C-H: C=C[C]=C(CC=C)C(=O)c1ccc(N)cc1 + [H]; 101.0
C-N: C=CC=C(CC=C)C(=O)c1cc[c]cc1 + [NH2]; 105.5
C-H: C=[C]CC(=CC=C)C(=O)c1ccc(N)cc1 + [H]; 107.6
C-H: [CH]=CCC(=CC=C)C(=O)c1ccc(N)cc1 + [H]; 110.8
C-H: [CH]=CC=C(CC=C)C(=O)c1ccc(N)cc1 + [H]; 111.8
C-H: C=CC=C(CC=C)C(=O)c1c[c]c(N)cc1 + [H]; 113.2
C-H: C=CC=C(CC=C)C(=O)c1[c]cc(N)cc1 + [H]; 113.7
C-C: [CH]=C + [CH]=C(CC=C)C(=O)c1ccc(N)cc1; 115.8